**Heats of reaction (computed, gas phase, 298.15 K, ±3 kJ/mol)**

| reaction | type | heat of reaction (kJ/mol) |
| --- | --- | --- |
| CCCc1cc(NC(C)=O)ccc1SC + nitric acid (O[N+](=O)[O-]) = CCCc1cc(NC(C)=O)c([N+](=O)[O-])cc1SC + water (O) | nitration of the aromatic ring with nitric acid | -134 |
| CCCc1cc(NC(C)=O)ccc1SC + methane (C) = propane (CCC) + CSc1ccc(NC(C)=O)cc1C | exchange of groups with methane | 14 |
| CCCc1cc(NC(C)=O)ccc1SC + chlorine (ClCl) = CCCc1cc(NC(C)=O)cc(Cl)c1SC + hydrogen chloride (Cl) | chlorination of the aromatic ring | -119 |
| CCCc1cc(NC(C)=O)ccc1SC + water (O) = acetic acid (CC(=O)O) + CCCc1cc(N)ccc1SC | hydrolysis of the C(=O)-N bond | 6 |
| CCCc1cc(NC(C)=O)ccc1SC + chlorine (ClCl) = CSc1ccc(NC(C)=O)cc1CC(C)Cl + hydrogen chloride (Cl) | chlorination of a saturated carbon | -135 |
| CCCc1cc(NC(C)=O)ccc1SC + chlorine (ClCl) = CCCc1cc(NC(=O)CCl)ccc1SC + hydrogen chloride (Cl) | chlorination of a saturated carbon | -113 |
| CCCc1cc(NC(C)=O)ccc1SC + nitric acid (O[N+](=O)[O-]) = CCCc1c(SC)ccc(NC(C)=O)c1[N+](=O)[O-] + water (O) | nitration of the aromatic ring with nitric acid | -114 |
| CCCc1cc(NC(C)=O)ccc1SC + hydrogen peroxide (OO) = CCCc1cc(NC(C)=O)ccc1S(C)=O + water (O) | oxidation of the sulfur atom with hydrogen peroxide | -215 |
| CCCc1ccccn1 + nitric acid (O[N+](=O)[O-]) = CCCc1cccc([N+](=O)[O-])n1 + water (O) | nitration of the aromatic ring with nitric acid | -123 |
| CCCc1ccccn1 + chlorine (ClCl) = CC(Cl)Cc1ccccn1 + hydrogen chloride (Cl) | chlorination of a saturated carbon | -136 |
| CCCc1ccccn1 + chlorine (ClCl) = CCC(Cl)c1ccccn1 + hydrogen chloride (Cl) | chlorination of a saturated carbon | -126 |
| CCCc1ccccn1 + chlorine (ClCl) = CCCc1cc(Cl)ccn1 + hydrogen chloride (Cl) | chlorination of the aromatic ring | -124 |
| CCCc1ccccn1 + chlorine (ClCl) = CCCc1ncccc1Cl + hydrogen chloride (Cl) | chlorination of the aromatic ring | -121 |
| CCCc1ccccn1 + nitric acid (O[N+](=O)[O-]) = CCCc1cc([N+](=O)[O-])ccn1 + water (O) | nitration of the aromatic ring with nitric acid | -120 |
| CCCc1ccnnn1 + chlorine (ClCl) = CC(Cl)Cc1ccnnn1 + hydrogen chloride (Cl) | chlorination of a saturated carbon | -133 |
| CCCc1ccnnn1 + nitric acid (O[N+](=O)[O-]) = CCCc1cc([N+](=O)[O-])nnn1 + water (O) | nitration of the aromatic ring with nitric acid | -101 |
| CCCc1ccnnn1 + methane (C) = propane (CCC) + Cc1ccnnn1 | exchange of groups with methane | 13 |
| CCCc1ccnnn1 + chlorine (ClCl) = CCCc1nnncc1Cl + hydrogen chloride (Cl) | chlorination of the aromatic ring | -118 |
| CCCc1ccnnn1 + chlorine (ClCl) = CCCc1cc(Cl)nnn1 + hydrogen chloride (Cl) | chlorination of the aromatic ring | -123 |
| CCCc1ccnnn1 + nitric acid (O[N+](=O)[O-]) = CCCc1nnncc1[N+](=O)[O-] + water (O) | nitration of the aromatic ring with nitric acid | -96 |
| CCCc1ccnnn1 + chlorine (ClCl) = ClCCCc1ccnnn1 + hydrogen chloride (Cl) | chlorination of a saturated carbon | -124 |